Geometry, computed (isolated molecules, Å, at the energy minimum):

18
C6H7N3O2
H 1.804 1.598 2.647
C -0.308 -1.155 -1.674
H 0.723 0.741 -2.079
H 0.993 2.109 0.342
H 0.976 -0.031 2.560
C 0.505 1.301 0.867
H -1.223 1.074 2.219
O -0.015 -1.331 -3.916
C 0.259 0.062 -1.388
H -0.428 2.720 2.298
O -1.004 -2.957 -2.854
H -1.242 -2.568 -0.426
N -0.773 -1.686 -0.531
C -0.338 1.672 2.061
C 0.083 0.187 0.004
N -0.546 -0.881 0.512
N -0.450 -1.863 -2.908
C 0.985 1.007 2.266
SMILES: O=[N+]([O-])c1cc(C2CC2)n[nH]1

24
C10H9N3O2
C 2.418 2.097 0.122
H 0.065 -0.575 2.208
N 3.404 3.153 0.038
O 3.378 3.977 0.945
C 0.780 0.804 0.761
H -0.127 -2.636 1.030
H -1.015 0.765 1.875
C -0.836 -2.184 0.347
N 2.356 1.172 -0.819
C -2.008 -0.248 -0.456
C -0.340 0.047 1.409
H 1.067 -0.386 -0.964
H -1.291 -4.035 -0.639
H 1.317 2.558 2.004
H -3.377 -0.580 -2.070
C -2.408 -2.399 -1.465
C -1.088 -0.817 0.426
C -2.666 -1.033 -1.394
H -2.920 -3.010 -2.195
O 4.175 3.155 -0.903
C -1.493 -2.974 -0.592
H -2.207 0.815 -0.407
N 1.351 0.396 -0.400
C 1.466 1.938 1.140
SMILES: O=[N+]([O-])c1cc(Cc2ccccc2)[nH]n1

13
C3H2N4O4
O -1.695 2.816 -1.004
N 0.376 0.328 1.298
O 1.655 -1.882 2.012
O -1.554 1.222 -2.482
N -1.339 1.717 -1.383
C 0.511 -0.714 0.452
C -0.586 0.887 -0.464
N -0.300 1.332 0.752
O 1.298 -2.805 0.067
N 1.209 -1.895 0.870
H -0.196 -0.989 -1.625
C -0.106 -0.401 -0.732
H 0.726 0.384 2.240
SMILES: O=[N+]([O-])c1cc([N+](=O)[O-])[nH]n1

13
C4H5BrN2O
Br -0.375 3.667 0.653
H 0.371 1.447 -1.654
C 0.077 -0.248 -0.204
N -0.263 -0.303 1.078
C 0.369 -1.524 -0.931
C -0.203 1.831 0.430
H -0.125 -1.514 -1.903
H -0.708 1.207 2.386
O -0.077 -2.654 -0.217
C 0.132 1.083 -0.672
H 1.446 -1.593 -1.110
H -0.214 -2.377 0.694
N -0.430 0.980 1.449
SMILES: OCc1cc(Br)[nH]n1

20
C9H8N2O
H 0.039 0.465 2.481
C 0.728 -0.528 -1.395
C -2.284 -1.350 1.721
C 0.338 0.209 -0.274
H 2.290 2.944 -0.759
N -1.649 -0.664 2.653
C 2.242 1.229 -2.050
H -3.525 -2.011 2.955
H 0.301 -1.507 -1.560
H -2.054 -1.619 -0.485
O -3.368 -2.098 2.010
H 2.979 1.623 -2.735
C -1.715 -1.199 0.444
N -0.661 -0.037 1.970
C -0.653 -0.339 0.651
H 1.966 -0.599 -3.140
C 1.670 -0.018 -2.278
C 0.908 1.466 -0.057
C 1.859 1.969 -0.937
H 0.588 2.064 0.786
SMILES: Oc1cc(-c2ccccc2)[nH]n1

11
C3H4N2OS
H 0.758 -2.301 1.531
S -1.139 0.842 -2.457
N 0.452 0.740 1.001
N -0.047 1.426 -0.065
O 0.850 -1.388 1.810
H 0.813 1.234 1.795
C -0.176 -0.828 -0.403
C 0.389 -0.589 0.828
H -1.096 2.165 -2.270
C -0.422 0.473 -0.904
H -0.383 -1.775 -0.865
SMILES: Oc1cc(S)n[nH]1